## Calculated tautomers (gas phase, 298.15 K, ±1.9 kJ/mol)

| tautomer A | tautomer B | ΔH (A to B) (kJ/mol) | ΔG (A to B) (kJ/mol) |
| --- | --- | --- | --- |
| CCCNC(=O)CC(=O)OC | CCCNC(=O)C=C(O)OC | 45 | 48 |
| CCCNC(=O)CC(=O)OC | CCCN=C(O)C=C(O)OC | 108 | 111 |
| CCCNC(=O)CC(=O)OC | CCCNC(O)=CC(=O)OC | 33 | 36 |
| CCCNC(=O)CC(=O)OC | CCCN=C(O)CC(=O)OC | 58 | 59 |
| CCCNC(=O)CC(C)=O | CCCNC(O)=CC(C)=O | 18 | 20 |
| CCCNC(=O)CC(C)=O | CCCN=C(O)C=C(C)O | 56 | 60 |
| CCCNC(=O)CC(C)=O | CCCN=C(O)CC(C)=O | 58 | 59 |
| CCCNC(=O)CC(C)=O | C=C(O)C=C(O)NCCC | 122 | 123 |
| CCCNC(=O)CC(C)C | CCCN=C(O)CC(C)C | 61 | 61 |
| CCCNC(=O)CC(C)C | CCCNC(O)=CC(C)C | 109 | 107 |
| CCCNC(=O)CC(N)=O | CCCN=C(O)CC(=N)O | 117 | 119 |
| CCCNC(=O)CC(N)=O | CCCN=C(O)CC(N)=O | 57 | 58 |
| CCCNC(=O)CC(N)=O | CCCNC(O)=CC(N)=O | 37 | 40 |
| CCCNC(=O)CC(N)=O | CCCN=C(O)C=C(N)O | 99 | 103 |
| CCCNC(=O)CCC | CCC=C(O)NCCC | 107 | 105 |
| CCCNC(=O)CCC | CCCN=C(O)CCC | 62 | 62 |
| CCCNC(=O)CCCl | CCCNC(O)=CCCl | 104 | 103 |
| CCCNC(=O)CCCl | CCCN=C(O)CCCl | 63 | 64 |
| CCCNC(=O)CN(C)C | CCCNC(O)=CN(C)C | 94 | 92 |
| CCCNC(=O)CN(C)C | CCCN=C(O)CN(C)C | 56 | 56 |
| CCCNC(=O)CNC(C)=O | CCCNC(O)=CNC(C)=O | 89 | 91 |
| CCCNC(=O)CNC(C)=O | CCCNC(=O)CN=C(C)O | 50 | 54 |
| CCCNC(=O)CNC(C)=O | CCCN=C(O)CN=C(C)O | 115 | 112 |
| CCCNC(=O)CNC(C)=O | C=C(O)NCC(O)=NCCC | 165 | 168 |
| CCCNC(=O)COC(C)=O | C=C(O)OCC(O)=NCCC | 171 | 180 |
| CCCNC(=O)COC(C)=O | C=C(O)OC=C(O)NCCC | 212 | 217 |
| CCCNC(=O)COC(C)=O | CCCNC(O)=COC(C)=O | 108 | 109 |
| CCCNC(=O)COC(C)=O | CCCN=C(O)COC(C)=O | 54 | 59 |
| CCCNC(=O)CS | CCCNC(O)=CS | 81 | 83 |
| CCCNC(=O)CS | CCCNC(O)C=S | 129 | 130 |
| CCCNC(=O)CS | CCCN=C(O)CS | 61 | 62 |
| CCCNC(=O)CS(C)(=O)=O | CCCNC(O)=CS(C)(=O)=O | 61 | 62 |
| CCCNC(=O)CS(C)(=O)=O | CCCN=C(O)CS(C)(=O)=O | 59 | 59 |
| CCCNC(=O)CS(C)=O | CCCNC(O)=CS(C)=O | 72 | 71 |
| CCCNC(=O)CS(C)=O | CCCN=C(O)CS(C)=O | 54 | 56 |